One bond to hydrogen stretched or pressed: calculated positions (Å) and forces (eV/Å, ±0.009); atoms in the order of the SMILES, hydrogens last

molecule	bond	relaxed length (Å)	length (Å)	force on H, away from its neighbour (eV/Å)	energy above the relaxed shape (eV)
CC#C/C=C(\c1ccc(Cl)cc1)C1CC1	C11–H22	1.080	1.296	-4.217	0.555
O=[N+]([O-])COCC(F)(F)F	C6–H13	1.089	0.957	6.462	0.372
CS[C@@H](O)[C@H](O)CCl	C1–H10	1.086	1.413	-4.599	1.014
OC[C@@H](O)/C=C/F	O4–H12	0.959	1.151	-5.228	0.622
C=CC(=C)/C=C/CC	C8–H20	1.090	1.308	-3.927	0.526
[N-]=[N+]=N[C@@H]1CCC[C@H]1Cc1ccccc1	C9–H25	1.093	1.421	-4.316	0.962

CC#C/C=C(\c1ccc(Cl)cc1)C1CC1

atom	x (Å)	y (Å)	z (Å)	Fx (eV/Å)	Fy (eV/Å)	Fz (eV/Å)
C1	-2.502	-3.262	2.040	-0.019	0.016	-0.013
C2	-1.376	-2.360	1.827	0.021	0.020	0.005
C3	-0.458	-1.596	1.630	-0.019	-0.012	-0.004
C4	0.651	-0.717	1.483	-0.014	-0.031	0.021
C5	0.793	0.277	0.581	-0.027	0.011	-0.031
C6	-0.188	0.593	-0.477	-0.012	0.052	-0.033
C7	-0.341	1.914	-0.915	0.031	-0.017	0.035
C8	-1.249	2.246	-1.910	0.005	-0.022	0.011
C9	-2.005	1.242	-2.498	-0.176	-0.166	-0.155
Cl10	-3.137	1.643	-3.745	0.015	0.018	0.008
C11	-1.857	-0.082	-2.106	-2.022	-2.713	-1.671
C12	-0.954	-0.399	-1.100	-0.083	-0.177	-0.063
C13	1.996	1.158	0.666	0.017	0.021	-0.001
C14	3.358	0.579	0.911	-0.003	0.006	-0.007
C15	3.011	1.140	-0.442	0.006	0.003	0.022
H16	-2.156	-4.283	2.184	0.003	-0.014	0.002
H17	-3.176	-3.244	1.186	0.008	-0.004	0.004
H18	-3.067	-2.967	2.923	0.006	-0.002	-0.001
H19	1.447	-0.848	2.205	0.015	0.001	0.009
H20	0.255	2.698	-0.472	0.004	0.008	0.004
H21	-1.369	3.270	-2.233	-0.006	-0.020	0.001
H22	-2.552	-1.009	-2.686	2.252	3.035	1.870
H23	-0.833	-1.430	-0.807	0.008	0.007	0.006
H24	1.817	2.128	1.115	-0.002	-0.010	-0.008
H25	3.436	-0.494	0.994	-0.001	-0.011	0.003
H26	4.040	1.137	1.534	-0.002	0.003	-0.002
H27	3.459	2.075	-0.741	0.000	0.002	-0.005
H28	2.845	0.433	-1.242	-0.003	-0.007	-0.006

O=[N+]([O-])COCC(F)(F)F

atom	x (Å)	y (Å)	z (Å)	Fx (eV/Å)	Fy (eV/Å)	Fz (eV/Å)
O1	-1.804	-2.094	1.828	-0.017	-0.009	-0.001
N2	-1.182	-1.066	1.626	0.004	-0.011	-0.011
O3	-0.533	-0.439	2.440	0.023	0.009	-0.005
C4	-1.222	-0.566	0.186	0.014	0.008	0.038
O5	-0.679	0.684	0.067	-0.115	0.060	-0.054
C6	0.732	0.738	0.050	-2.474	4.827	-2.938
C7	1.237	0.764	-1.376	-0.083	0.138	0.000
F8	0.885	-0.347	-2.038	0.004	-0.020	0.001
F9	2.569	0.839	-1.382	0.027	-0.020	-0.001
F10	0.761	1.802	-2.057	0.009	0.001	-0.029
H11	-0.715	-1.341	-0.386	0.007	-0.014	-0.008
H12	-2.275	-0.525	-0.068	-0.003	-0.003	-0.003
H13	1.132	-0.004	0.504	2.642	-5.026	3.085
H14	1.037	1.657	0.542	-0.038	0.061	-0.074

CS[C@@H](O)[C@H](O)CCl

atom	x (Å)	y (Å)	z (Å)	Fx (eV/Å)	Fy (eV/Å)	Fz (eV/Å)
C1	2.105	0.819	1.832	0.493	1.808	3.294
S2	0.396	1.145	1.372	0.050	0.113	0.202
C3	0.296	0.085	-0.109	0.047	-0.013	-0.035
O4	0.711	-1.230	0.130	0.020	-0.021	0.006
C5	-1.160	0.121	-0.571	-0.018	0.047	0.014
O6	-1.964	-0.607	0.349	0.001	-0.003	-0.014
C7	-1.357	-0.579	-1.900	0.030	-0.010	0.021
Cl8	-0.564	0.331	-3.208	-0.001	0.005	-0.003
H9	2.260	-0.249	1.952	0.048	0.087	0.275
H10	2.334	1.479	3.060	-0.717	-2.153	-4.000
H11	2.782	1.214	1.077	0.065	0.170	0.241
H12	0.955	0.491	-0.874	-0.005	-0.012	-0.006
H13	0.004	-1.650	0.635	-0.002	-0.003	0.002
H14	-1.494	1.159	-0.653	0.008	-0.019	0.004
H15	-1.914	-0.160	1.200	0.001	0.003	0.011
H16	-2.414	-0.638	-2.132	-0.015	0.001	-0.003
H17	-0.922	-1.574	-1.877	-0.004	-0.002	-0.006

OC[C@@H](O)/C=C/F

atom	x (Å)	y (Å)	z (Å)	Fx (eV/Å)	Fy (eV/Å)	Fz (eV/Å)
O1	0.778	-1.880	-1.606	0.003	-0.014	-0.026
C2	0.977	-0.672	-0.908	0.006	-0.053	0.027
C3	-0.223	-0.327	-0.049	-0.203	0.126	0.093
O4	-0.373	-1.442	0.831	-4.018	0.619	2.992
C5	-0.014	0.939	0.714	-0.017	0.024	-0.037
C6	-0.847	1.962	0.594	0.023	-0.026	-0.013
F7	-0.665	3.106	1.266	-0.012	0.012	0.017
H8	0.504	-2.530	-0.954	-0.005	-0.011	0.002
H9	1.862	-0.726	-0.267	0.026	0.002	0.005
H10	1.132	0.108	-1.651	-0.006	0.000	0.015
H11	-1.102	-0.240	-0.696	0.021	0.018	-0.006
H12	-1.296	-1.263	1.495	4.175	-0.692	-3.072
H13	0.836	1.007	1.380	-0.001	-0.003	0.001
H14	-1.724	1.988	-0.039	0.007	-0.003	0.004

C=CC(=C)/C=C/CC

atom	x (Å)	y (Å)	z (Å)	Fx (eV/Å)	Fy (eV/Å)	Fz (eV/Å)
C1	-1.862	2.260	0.849	-0.020	-0.030	0.017
C2	-2.174	1.018	1.238	0.005	0.028	0.000
C3	-1.517	-0.204	0.765	-0.009	0.000	0.012
C4	-1.832	-1.387	1.320	-0.010	0.001	0.012
C5	-0.534	-0.101	-0.327	0.008	-0.003	-0.009
C6	0.628	-0.761	-0.356	-0.040	0.000	0.023
C7	1.620	-0.682	-1.473	0.084	-0.186	0.184
C8	2.978	-0.169	-1.002	1.191	-1.968	2.348
H9	-1.070	2.450	0.138	0.008	0.004	-0.007
H10	-2.391	3.113	1.245	0.006	-0.002	-0.003
H11	-2.965	0.875	1.966	0.010	-0.001	-0.010
H12	-2.539	-1.446	2.136	0.007	0.003	-0.014
H13	-1.395	-2.308	0.962	0.008	-0.008	-0.001
H14	-0.784	0.560	-1.150	0.002	0.010	-0.006
H15	0.896	-1.383	0.493	0.016	0.009	-0.030
H16	1.227	-0.039	-2.262	0.036	0.054	-0.009
H17	1.747	-1.676	-1.909	-0.004	0.019	-0.004
H18	2.889	0.838	-0.595	0.069	-0.129	0.163
H19	3.694	-0.145	-1.822	0.078	-0.135	0.145
H20	3.464	-0.939	-0.063	-1.442	2.334	-2.810

[N-]=[N+]=N[C@@H]1CCC[C@H]1Cc1ccccc1

atom	x (Å)	y (Å)	z (Å)	Fx (eV/Å)	Fy (eV/Å)	Fz (eV/Å)
N1	2.192	-0.812	1.915	-0.002	-0.020	0.021
N2	2.178	-0.105	1.026	0.009	0.020	-0.024
N3	2.281	0.709	0.105	0.000	0.016	0.017
C4	1.121	0.730	-0.821	0.041	-0.045	0.006
C5	1.416	1.792	-1.875	-0.042	0.025	0.003
C6	0.860	3.072	-1.257	0.008	-0.011	0.003
C7	-0.475	2.595	-0.690	-0.019	0.037	0.045
C8	-0.184	1.194	-0.120	-0.094	-0.074	-0.432
C9	-1.349	0.219	-0.316	-0.387	-0.438	-3.280
C10	-1.119	-1.102	0.365	-0.014	-0.109	-0.372
C11	-1.254	-1.210	1.750	-0.028	0.134	-0.013
C12	-0.978	-2.403	2.403	0.007	-0.049	0.005
C13	-0.564	-3.516	1.677	0.006	0.002	0.014
C14	-0.436	-3.426	0.297	0.010	0.006	-0.032
C15	-0.714	-2.227	-0.353	0.024	-0.069	0.053
H16	1.013	-0.267	-1.254	-0.017	0.026	0.011
H17	0.857	1.555	-2.783	0.002	-0.005	0.003
H18	2.474	1.830	-2.122	0.009	-0.007	0.002
H19	0.756	3.886	-1.972	-0.002	0.001	-0.004
H20	1.516	3.407	-0.453	0.010	0.005	0.001
H21	-1.203	2.509	-1.501	0.004	-0.020	0.008
H22	-0.897	3.264	0.059	0.019	-0.008	-0.013
H23	0.016	1.271	0.951	-0.059	-0.050	0.040
H24	-2.258	0.683	0.076	-0.059	-0.040	-0.302
H25	-1.557	0.018	-1.707	0.610	0.629	4.226
H26	-1.570	-0.346	2.322	-0.004	-0.008	0.005
H27	-1.084	-2.467	3.477	0.001	0.012	-0.012
H28	-0.344	-4.444	2.185	-0.006	-0.004	0.003
H29	-0.120	-4.288	-0.276	-0.011	0.024	0.017
H30	-0.620	-2.166	-1.429	-0.015	0.020	-0.002